Deprotonation enthalpy by substituent, computed (isolated molecules, 298.15 K, ±2 kJ/mol):

substituent: molecule | product | deprotonation enthalpy (kJ/mol)
nitro: CC(=O)Oc1cccc(C(=O)OC[N+](=O)[O-])c1 | CC(=O)Oc1cccc(C(=O)O[CH-][N+](=O)[O-])c1 | 1461
formyl: CC(=O)Oc1cccc(C(=O)OCC=O)c1 | CC(=O)Oc1cccc(C(=O)O[CH-]C=O)c1 | 1471
acetyl: CC(=O)COC(=O)c1cccc(OC(C)=O)c1 | CC(=O)[CH-]OC(=O)c1cccc(OC(C)=O)c1 | 1484
carboxy: CC(=O)Oc1cccc(C(=O)OCC(=O)O)c1 | CC(=O)Oc1cccc(C(=O)O[CH-]C(=O)O)c1 | 1496
methylsulfonyl: CC(=O)Oc1cccc(C(=O)OCS(C)(=O)=O)c1 | CC(=O)Oc1cccc(C(=O)O[CH-]S(C)(=O)=O)c1 | 1500
cyano: CC(=O)Oc1cccc(C(=O)OCC#N)c1 | CC(=O)Oc1cccc(C(=O)O[CH-]C#N)c1 | 1504
methoxycarbonyl: COC(=O)COC(=O)c1cccc(OC(C)=O)c1 | COC(=O)[CH-]OC(=O)c1cccc(OC(C)=O)c1 | 1510
carbamoyl: CC(=O)Oc1cccc(C(=O)OCC(N)=O)c1 | CC(=O)Oc1cccc(C(=O)O[CH-]C(N)=O)c1 | 1526

carboxy: COC(=O)COC(=O)NCC(=O)O | COC(=O)COC(=O)[N-]CC(=O)O | 1420
nitro: COC(=O)COC(=O)NC[N+](=O)[O-] | COC(=O)COC(=O)[N-]C[N+](=O)[O-] | 1421
cyano: COC(=O)COC(=O)NCC#N | COC(=O)COC(=O)[N-]CC#N | 1426
chloro: COC(=O)COC(=O)NCCl | COC(=O)COC(=O)[N-]CCl | 1444
acetyl: COC(=O)COC(=O)NCC(C)=O | COC(=O)COC(=O)[N-]CC(C)=O | 1450
formyl: COC(=O)COC(=O)NCC=O | COC(=O)COC(=O)[N-]CC=O | 1451
mercapto: COC(=O)COC(=O)NCS | COC(=O)COC(=O)[N-]CS | 1454
acetamido: COC(=O)COC(=O)NCNC(C)=O | COC(=O)COC(=O)[N-]CNC(C)=O | 1462
methylthio: COC(=O)COC(=O)NCSC | COC(=O)COC(=O)[N-]CSC | 1471
amino: COC(=O)COC(=O)NCN | COC(=O)COC(=O)[N-]CN | 1473
methoxycarbonyl: COC(=O)CNC(=O)OCC(=O)OC | COC(=O)C[N-]C(=O)OCC(=O)OC | 1473
phenyl: COC(=O)COC(=O)NCc1ccccc1 | COC(=O)COC(=O)[N-]Cc1ccccc1 | 1474

methoxycarbonyl: COC(=O)C(C=O)CSC | COC(=O)[C-](C=O)CSC | 1388
allyl: C=CCC(C=O)CSC | C=CC[C-](C=O)CSC | 1464
2-oxopropyl: CSCC(C=O)CC(C)=O | CSC[C-](C=O)CC(C)=O | 1467
fluoro: CSCC(F)C=O | CSC[C-](F)C=O | 1477
methyl: CSCC(C)C=O | CSC[C-](C)C=O | 1480
H: CSCCC=O | CSC[CH-]C=O | 1482